Computed bond dissociation enthalpies (gas phase, 298.15 K, ±0.5 kcal/mol)

**C#CCCCC(Br)C(C)C**

bond: radicals formed; bond dissociation enthalpy (kcal/mol)
C-Br: C#CCCC[CH]C(C)C + [Br]; 72.1
C-C: C#C[CH2] + [CH2]CC(Br)C(C)C; 79.3
C-C: C#CCCCC(Br)[CH]C + [CH3]; 85.3
C-C: C#CCCC[CH]Br + C[CH]C; 87.1
C-C: C#CC[CH2] + [CH2]C(Br)C(C)C; 88.8
C-H: C#C[CH]CCC(Br)C(C)C + [H]; 88.9
C-C: C#CCC[CH2] + CC(C)[CH]Br; 89.4
C-H: C#CCCCC(Br)[C](C)C + [H]; 93.0
C-H: C#CCC[CH]C(Br)C(C)C + [H]; 96.0
C-H: C#CCCC[C](Br)C(C)C + [H]; 96.8
C-H: C#CC[CH]CC(Br)C(C)C + [H]; 100.2
C-H: C#CCCCC(Br)C([CH2])C + [H]; 102.0
C-C: [C]#C + [CH2]CCC(Br)C(C)C; 125.6
C-H: [C]#CCCCC(Br)C(C)C + [H]; 133.1

**C#CCCCC(Br)CC(C)=O**

C-Br: C#CCCC[CH]CC(C)=O + [Br]; 71.6
C-C: C#C[CH2] + [CH2]CC(Br)CC(C)=O; 79.1
C-C: C#CCCCC([CH2])Br + C[C]=O; 81.9
C-C: C#CCCC[CH]Br + [CH2]C(C)=O; 83.3
C-C: C#CCCCC(Br)C[C]=O + [CH3]; 85.4
C-H: C#C[CH]CCC(Br)CC(C)=O + [H]; 89.1
C-C: C#CC[CH2] + [CH2]C(Br)CC(C)=O; 89.1
C-C: C#CCC[CH2] + CC(=O)C[CH]Br; 90.2
C-H: C#CCCCC(Br)[CH]C(C)=O + [H]; 91.6
C-H: C#CCCCC(Br)CC([CH2])=O + [H]; 96.6
C-H: C#CCC[CH]C(Br)CC(C)=O + [H]; 96.9
C-H: C#CCCC[C](Br)CC(C)=O + [H]; 97.0
C-H: C#CC[CH]CC(Br)CC(C)=O + [H]; 100.1
C-C: [C]#C + [CH2]CCC(Br)CC(C)=O; 125.5
C-H: [C]#CCCCC(Br)CC(C)=O + [H]; 133.1